Conformers, calculated (isolated molecules, atoms numbered as in the SMILES, hydrogens last, from a machine-learned potential, ±0.004 eV)

O=C(O[C@H]1CC[C@H](F)C1)[C@H]1CCCCCc2[nH]cnc21:

conformer: shape | ΔE (eV)
1: O1-C2-O3-C4 -9°; C2-O3-C4-C5 176°; O1-C2-C10-C11 -8° | 0.000
2: O1-C2-O3-C4 -8°; C2-O3-C4-C5 171°; O1-C2-C10-C11 -26° | 0.036
3: O1-C2-O3-C4 0°; C2-O3-C4-C5 82°; O1-C2-C10-C11 9° | 0.056
4: O1-C2-O3-C4 4°; C2-O3-C4-C5 81°; O1-C2-C10-C11 -109° | 0.063
5: O1-C2-O3-C4 -8°; C2-O3-C4-C5 171°; O1-C2-C10-C11 -46° | 0.069

O=C(O[C@H]1CC[C@H](F)C1)[C@@H]1CCCCCc2[nH]cnc21:

1: O1-C2-O3-C4 -9°; C2-O3-C4-C5 176°; O1-C2-C10-C11 -100° | 0.000
2: O1-C2-O3-C4 9°; C2-O3-C4-C5 77°; O1-C2-C10-C11 47° | 0.005
3: O1-C2-O3-C4 -6°; C2-O3-C4-C5 173°; O1-C2-C10-C11 -95° | 0.061
4: O1-C2-O3-C4 1°; C2-O3-C4-C5 169°; O1-C2-C10-C11 69° | 0.076
5: O1-C2-O3-C4 1°; C2-O3-C4-C5 165°; O1-C2-C10-C11 -14° | 0.082

O=C(O[C@H]1CC[C@@H](F)C1)[C@@H]1CCCCCc2[nH]cnc21:

1: O1-C2-O3-C4 2°; C2-O3-C4-C5 169°; O1-C2-C10-C11 3° | 0.000
2: O1-C2-O3-C4 -7°; C2-O3-C4-C5 171°; O1-C2-C10-C11 -110° | 0.002
3: O1-C2-O3-C4 6°; C2-O3-C4-C5 166°; O1-C2-C10-C11 11° | 0.009
4: O1-C2-O3-C4 3°; C2-O3-C4-C5 168°; O1-C2-C10-C11 61° | 0.026
5: O1-C2-O3-C4 -3°; C2-O3-C4-C5 173°; O1-C2-C10-C11 79° | 0.042

O=C(O[C@@H]1CC[C@H](NO)CC1)c1cc2nn[nH]c2cn1:

1: O1-C2-O3-C4 -1°; C2-O3-C4-C5 -81°; C6-C7-N8-O9 -71°; C7-N8-O9-H28 123°; O1-C2-C12-C13 -2°; O3 on C4 axial; N8 on C7 equatorial | 0.000
2: O1-C2-O3-C4 3°; C2-O3-C4-C5 -158°; C6-C7-N8-O9 -71°; C7-N8-O9-H28 125°; O1-C2-C12-C13 -166°; O3 on C4 axial; N8 on C7 equatorial | 0.036
3: O1-C2-O3-C4 -1°; C2-O3-C4-C5 -79°; C6-C7-N8-O9 -71°; C7-N8-O9-H28 124°; O1-C2-C12-C13 -179°; O3 on C4 axial; N8 on C7 equatorial | 0.039
4: O1-C2-O3-C4 -6°; C2-O3-C4-C5 -77°; C6-C7-N8-O9 61°; C7-N8-O9-H28 118°; O1-C2-C12-C13 -6° | 0.160
5: O1-C2-O3-C4 1°; C2-O3-C4-C5 -161°; C6-C7-N8-O9 161°; C7-N8-O9-H28 128°; O1-C2-C12-C13 2° | 0.173